Computed positions (pm), relaxed molecules. Atoms in the order of the SMILES, hydrogens last

Positions:
C1 189.5 106.5 -466.9
C2 85.7 18.7 -401.9
O3 19.2 -61.8 -465.1
N4 71.2 33.7 -268.2
C5 -21.4 -46.4 -194.0
C6 -11.9 -11.9 -46.6
O7 68.1 72.3 -8.4
C8 -104.6 -85.4 38.6
C9 -106.7 -82.3 173.7
O10 -199.6 -151.2 243.4
C11 -14.7 -4.8 262.9
C12 -78.1 131.2 293.8
C13 17.6 -81.0 391.1
H14 272.9 44.0 -498.5
H15 146.1 151.6 -555.7
H16 226.5 184.5 -400.7
H17 127.0 98.2 -214.7
H18 -124.1 -30.1 -228.1
H19 -1.5 -153.0 -207.5
H20 -177.4 -147.4 -12.8
H21 -259.3 -195.0 182.0
H22 76.5 13.1 206.6
H23 -94.2 187.9 202.3
H24 -173.6 118.3 344.9
H25 -12.1 188.6 358.7
H26 -71.1 -93.9 452.9
H27 91.3 -25.0 448.3
H28 58.8 -179.5 369.7

SMILES: CC(=O)NCC(=O)/C=C(/O)C(C)C

---

Positions:
C1 -67.0 -336.7 105.4
C2 -96.1 -331.3 -24.2
C3 -33.8 -233.0 -118.9
N4 33.6 -126.8 -56.1
C5 111.3 -43.4 -136.9
C6 138.6 85.9 -114.5
C7 89.6 166.5 -2.1
C8 53.1 299.9 -23.6
C9 5.4 379.2 79.6
C10 -5.4 325.4 207.2
Cl11 -64.8 423.6 336.7
C12 32.2 194.3 232.4
C13 79.7 115.8 127.8
N14 -150.5 -183.0 -208.8
O15 -185.5 -258.5 -297.9
O16 -199.6 -74.9 -182.5
H17 5.2 -269.8 150.0
H18 -114.2 -410.1 169.0
H19 -166.7 -399.9 -69.1
H20 30.9 -283.0 -190.8
H21 -24.5 -77.0 9.9
H22 152.4 -92.5 -224.1
H23 199.1 136.3 -188.6
H24 61.2 341.4 -123.2
H25 -23.4 481.8 62.0
H26 25.6 154.7 332.8
H27 113.4 15.2 149.0

SMILES: C=C[C@H](N/C=C\c1ccc(Cl)cc1)[N+](=O)[O-]